Calculated bonds broken and formed (isolated molecules, 298.15 K, bond dissociation enthalpies in kcal/mol, ±0.5 kcal/mol):

CP(C)C1CSCS1 + chloromethane (CCl) -> CP(C)C + ClC1CSCS1: ΔH -0.6 kcal/mol
  broken: P-C in CP(C)C1CSCS1 64.8, C-Cl in chloromethane (CCl) 83.6
  formed: P-C in CP(C)C 74.2, C-Cl in ClC1CSCS1 74.8